**Reaction enthalpies from bond strengths (computed, isolated molecules, 298.15 K, bond dissociation enthalpies in kJ/mol, machine-learned potential, ±1.9 kJ/mol)**

CC(=O)ONCF + F (hydrogen fluoride) -> CF (fluoromethane) + O=CONCF
Broken: C-C in CC(=O)ONCF 399.5, F-H in F (hydrogen fluoride) 570.3
Formed: C-F in CF (fluoromethane) 461.5, C-H in O=CONCF 416.9
ΔH = 969.8 - 878.4 = 91.4 kJ/mol